Tautomeric equilibria, calculated (isolated molecules, 298.15 K, from a machine-learned potential, ±0.5 kcal/mol):

| tautomer A | tautomer B | ΔH (A to B) (kcal/mol) | ΔG (A to B) (kcal/mol) |
| --- | --- | --- | --- |
| COc1ccc(C=C(N)O)cc1 | COc1ccc(CC(N)=O)cc1 | -20.8 | -21.3 |
| COc1ccc(CC(=N)O)cc1 | COc1ccc(CC(N)=O)cc1 | -11.0 | -11.5 |